## Bonds broken and formed (calculated, gas phase, 298.15 K, bond dissociation enthalpies in kJ/mol, from a machine-learned potential, ±2 kJ/mol)

C#CCC(CC(C)=O)OC(C)=O + Br (hydrogen bromide) → C#CCC(CBr)OC(C)=O + CC=O (acetaldehyde)
Broken: C-C in C#CCC(CC(C)=O)OC(C)=O 356.5, Br-H in Br (hydrogen bromide) 364.7
Formed: C-Br in C#CCC(CBr)OC(C)=O 299.0, C-H in CC=O (acetaldehyde) 372.9
ΔH = 721.2 - 671.9 = 49.3 kJ/mol

CCc1cccc(NC(=O)CC=O)c1 + OO (hydrogen peroxide) → CCO (ethanol) + O=CCC(=O)Nc1cccc(O)c1
Broken: C-C in CCc1cccc(NC(=O)CC=O)c1 427.9, O-O in OO (hydrogen peroxide) 209.5
Formed: C-O in CCO (ethanol) 392.7, C-O in O=CCC(=O)Nc1cccc(O)c1 469.2
ΔH = 637.4 - 861.9 = -224.5 kJ/mol

O=Cc1nc[nH]n1 + ClCl (chlorine) → Clc1nc[nH]n1 + O=CCl
Broken: C-C in O=Cc1nc[nH]n1 425.5, Cl-Cl in ClCl (chlorine) 242.0
Formed: C-Cl in Clc1nc[nH]n1 419.2, C-Cl in O=CCl 347.1
ΔH = 667.5 - 766.3 = -98.8 kJ/mol

C=Cc1cccc(NC(=O)C[N+](=O)[O-])c1 + C (methane) → C=CC (propene) + O=C(C[N+](=O)[O-])Nc1ccccc1
Broken: C-C in C=Cc1cccc(NC(=O)C[N+](=O)[O-])c1 486.5, C-H in C (methane) 438.0
Formed: C-C in C=CC (propene) 423.0, C-H in O=C(C[N+](=O)[O-])Nc1ccccc1 472.0
ΔH = 924.5 - 895.0 = 29.5 kJ/mol